Computed proton affinities (gas phase, 298.15 K, from a machine-learned potential, ±0.6 kcal/mol)

C=Cc1nc(NC(=O)C2CCOCC2)c2nn[nH]c2c1CBr:

ion formed                                  atom  proton affinity (kcal/mol)
C=Cc1[nH+]c(NC(=O)C2CCOCC2)c2nn[nH]c2c1CBr  N     233.2
C=Cc1nc(NC(=[OH+])C2CCOCC2)c2nn[nH]c2c1CBr  O     226.9
C=Cc1nc(NC(=O)C2CCOCC2)c2[nH+]n[nH]c2c1CBr  N     226.3
C=Cc1nc(NC(=O)C2CCOCC2)c2n[nH+][nH]c2c1CBr  N     203.5

CC(OO)c1ccco1:

ion formed          atom  proton affinity (kcal/mol)
CC(O[OH2+])c1ccco1  O     184.7

CCc1cccc2ccc(N)cc12:

ion formed                atom  proton affinity (kcal/mol)
CCc1cccc2ccc([NH3+])cc12  N     213.5